# Computed reaction energies (isolated molecules, 298.15 K, ±3 kJ/mol)

{"reaction": "CCCC(C)(Cl)C(=O)O + hydrogen chloride, Cl → CCCC(C)C(=O)O + chlorine, ClCl", "type": "reverse of the chlorination of a saturated carbon", "reaction_enthalpy_kj_per_mol": 118}
{"reaction": "CCCC(C)C(=O)OC + water, O → CCCC(C)C(=O)O + methanol, CO", "type": "reverse of the esterification with methanol", "reaction_enthalpy_kj_per_mol": 21}
{"reaction": "CCCC(CCl)C(=O)O + hydrogen chloride, Cl → CCCC(C)C(=O)O + chlorine, ClCl", "type": "reverse of the chlorination of a saturated carbon", "reaction_enthalpy_kj_per_mol": 115}
{"reaction": "pentane, CCCCC + carbon dioxide, O=C=O → CCCC(C)C(=O)O", "type": "reverse of the loss of carbon dioxide", "reaction_enthalpy_kj_per_mol": 23}
{"reaction": "CCC=CC(=O)O + water, O → CCCC(O)C(=O)O", "type": "reverse of the loss of water", "reaction_enthalpy_kj_per_mol": -35}
{"reaction": "CCCC(O)(Cl)C(=O)O + hydrogen chloride, Cl → CCCC(O)C(=O)O + chlorine, ClCl", "type": "reverse of the chlorination of a saturated carbon", "reaction_enthalpy_kj_per_mol": 132}
{"reaction": "CCCC(O)C(=O)OC + water, O → CCCC(O)C(=O)O + methanol, CO", "type": "reverse of the esterification with methanol", "reaction_enthalpy_kj_per_mol": 22}
{"reaction": "CCCC(C)O + formic acid, O=CO → CCCC(O)C(=O)O + methane, C", "type": "reverse of the exchange of groups with methane", "reaction_enthalpy_kj_per_mol": -38}
{"reaction": "COC(=O)C(F)CN(C)C + water, O → CN(C)CC(F)C(=O)O + methanol, CO", "type": "reverse of the esterification with methanol", "reaction_enthalpy_kj_per_mol": 21}
{"reaction": "CNC(=O)C(F)CN(C)C + water, O → CN(C)CC(F)C(=O)O + methylamine, CN", "type": "reverse of the condensation of the acid with methylamine", "reaction_enthalpy_kj_per_mol": 42}
{"reaction": "CN(C)CC(F)(Cl)C(=O)O + hydrogen chloride, Cl → CN(C)CC(F)C(=O)O + chlorine, ClCl", "type": "reverse of the chlorination of a saturated carbon", "reaction_enthalpy_kj_per_mol": 119}
{"reaction": "CN(CCl)CC(F)C(=O)O + hydrogen chloride, Cl → CN(C)CC(F)C(=O)O + chlorine, ClCl", "type": "reverse of the chlorination of a saturated carbon", "reaction_enthalpy_kj_per_mol": 139}
{"reaction": "CNC(=O)CCN(C)C + water, O → CN(C)CCC(=O)O + methylamine, CN", "type": "reverse of the condensation of the acid with methylamine", "reaction_enthalpy_kj_per_mol": 30}
{"reaction": "CCCN(C)C + formic acid, O=CO → CN(C)CCC(=O)O + methane, C", "type": "reverse of the exchange of groups with methane", "reaction_enthalpy_kj_per_mol": -49}
{"reaction": "COC(=O)CCN(C)C + water, O → CN(C)CCC(=O)O + methanol, CO", "type": "reverse of the esterification with methanol", "reaction_enthalpy_kj_per_mol": 14}
{"reaction": "CCN(C)C + carbon dioxide, O=C=O → CN(C)CCC(=O)O", "type": "reverse of the loss of carbon dioxide", "reaction_enthalpy_kj_per_mol": 21}